Computed bonds broken and formed (gas phase, 298.15 K, bond dissociation enthalpies in kJ/mol, from a machine-learned potential, ±2 kJ/mol)

C=CC=CC(C=O)CC=C + water (O) -> C=CC=CO + C=CCCC=O
Broken: C-C in C=CC=CC(C=O)CC=C 384.5, O-H in water (O) 496.4
Formed: C-O in C=CC=CO 460.3, C-H in C=CCCC=O 380.6
ΔH = 880.9 - 840.9 = 40.0 kJ/mol